A distorted molecule: calculated positions (Å), displacements from the relaxed shape (Å), forces (kcal/mol/Å, ±0.2) and work on the way back, half of force times distance (kcal/mol); atoms in the order of the SMILES, hydrogens last

CO/C(=C\CCl)C1CC1

atom x y z dx dy dz Fx Fy Fz work
C1 -1.717 -1.675 -0.110 -0.122 -0.005 -0.015 151.3 -110.6 43.8 9.3
O2 -1.205 -0.706 0.663 0.048 -0.083 -0.141 -81.5 23.1 83.9 8.8
C3 -0.170 -0.013 0.475 -0.069 -0.080 -0.058 143.8 161.2 15.5 11.9
C4 -0.041 1.470 0.870 0.029 0.088 0.090 -60.5 -143.2 -42.5 9.1
C5 -1.341 2.123 1.270 -0.083 -0.033 0.060 109.9 87.2 -1.2 6.0
Cl6 -1.754 3.485 -0.012 -0.030 0.122 0.038 -1.2 -23.3 19.4 1.0
C7 1.122 -0.742 0.079 0.071 -0.014 0.027 -49.3 20.7 -2.7 1.9
C8 1.280 -0.903 -1.395 0.003 -0.004 0.038 14.4 -55.9 -28.8 0.4
C9 2.316 -0.124 -0.620 0.091 -0.048 -0.006 -86.8 54.1 -13.5 5.2
H10 -0.827 -2.588 -0.108 0.022 -0.125 -0.011 -55.4 43.7 -7.8 3.3
H11 -1.727 -1.355 -1.025 -0.012 -0.069 0.084 -21.6 32.8 -125.5 6.3
H12 -2.516 -2.140 0.285 0.026 -0.075 0.027 -68.3 -19.2 30.0 -0.2
H13 0.906 1.940 0.623 0.041 0.029 -0.044 -9.8 2.9 10.0 0.4
H14 -2.133 1.501 1.392 -0.014 -0.015 0.032 -50.6 -38.5 2.6 -0.7
H15 -1.084 2.734 2.182 -0.016 -0.007 0.076 -21.6 -12.7 -20.2 0.6
H16 1.282 -1.606 0.695 0.010 -0.008 0.037 6.4 -7.6 0.4 -0.1
H17 1.500 -1.975 -1.727 -0.101 -0.108 0.058 -1.5 40.7 6.2 1.9
H18 0.619 -0.365 -2.090 0.012 0.000 0.000 8.4 -3.8 14.1 -0.1
H19 2.216 0.988 -0.797 0.017 -0.005 -0.043 16.8 -34.9 8.6 0.0
H20 3.182 -0.587 -0.358 -0.018 -0.100 0.042 57.2 -16.6 7.7 -0.5

Sum of the work: 64.6 kcal/mol. Energy above the relaxed shape: 68.7 kcal/mol